**Tautomeric equilibria, computed (isolated molecules, 298.15 K, ±0.6 kcal/mol)**

| tautomer A | tautomer B | ΔH (A to B) (kcal/mol) | ΔG (A to B) (kcal/mol) | B at equilibrium (%) |
| --- | --- | --- | --- | --- |
| CN(CS(C)(=O)=O)C(=O)CC(C)(C)C | CN(CS(C)(=O)=O)C(O)=CC(C)(C)C | 23.9 | 24.4 | <1 |
| CN(CS(C)(=O)=O)C(=O)CC1CC1 | CN(CS(C)(=O)=O)C(O)=CC1CC1 | 21.3 | 21.9 | <1 |
| CN(CS(C)(=O)=O)C(=O)CCO | CN(CS(C)(=O)=O)C(O)=CCO | 21.8 | 22.5 | <1 |
| CN(CS(C)(=O)=O)C(=O)CCc1ccccc1 | CN(CS(C)(=O)=O)C(O)=CCc1ccccc1 | 26.1 | 26.0 | <1 |
| CN(CS(C)(=O)=O)C(=O)CCl | CN(CS(C)(=O)=O)C(O)=CCl | 19.8 | 20.4 | <1 |
| CN(CS(C)(=O)=O)C(=O)CN | CN(CS(C)(=O)=O)C(O)=CN | 22.8 | 23.8 | <1 |
| CN(CS(C)(=O)=O)C(=O)CN | CN(CS(C)(=O)=O)C(O)C=N | 22.1 | 23.3 | <1 |
| CN(CS(C)(=O)=O)C(=O)CO | CN(CS(C)(=O)=O)C(O)C=O | 19.4 | 19.6 | <1 |
| CN(CS(C)(=O)=O)C(=O)CO | CN(CS(C)(=O)=O)C(O)=CO | 24.1 | 24.9 | <1 |
| CN(CS(C)(=O)=O)C(=O)C[N+](=O)[O-] | CN(CS(C)(=O)=O)C(O)=C=[N+]([O-])O | 52.0 | 51.7 | <1 |
| CN(CS(C)(=O)=O)C(=O)C[N+](=O)[O-] | CN(CS(C)(=O)=O)C(=O)C=[N+]([O-])O | 4.9 | 5.4 | <1 |
| CN(CS(C)(=O)=O)C(=O)C[N+](=O)[O-] | CN(CS(C)(=O)=O)C(O)=C[N+](=O)[O-] | 6.7 | 7.4 | <1 |